Isomers, computed (gas phase, 298.15 K)

C16H21N3O2 (±0.3 kcal/mol):

isomer: ΔH relative to the lowest isomer listed (kcal/mol)
CN[C@H]1CCCOc2cncc(/C=N/[C@@H]3C[C@H]3C(C)=O)c21: 0.0
CN[C@H]1CCCOc2cncc(/C=N/[C@@H]3C[C@@H]3C(C)=O)c21: 0.8
CN[C@H]1CCCOc2cncc(/C=N/[C@H]3C[C@H]3C(C)=O)c21: 0.9
CN[C@H]1CCCOc2cncc(/C=N\[C@H]3C[C@H]3C(C)=O)c21: 5.4

C13H16O (±0.2 kcal/mol):

C=C(C)C/C(O)=C/Cc1ccccc1: 0.0
C=C(C)C/C(O)=C\Cc1ccccc1: 2.1

C13H16ClF3N2O2 (±0.3 kcal/mol):

CNc1cccc(C)c1O[C@H]1CN[C@@](Cl)(OC(F)(F)F)C1: 0.0
CNc1cccc(C)c1O[C@H]1CN[C@](Cl)(OC(F)(F)F)C1: 0.5

C10H13N (±0.5 kcal/mol):

C=Cc1cccnc1C(C)C: 0.0
NC/C=C/Cc1ccccc1: 3.9

C16H25NO5 (±0.3 kcal/mol):

CC(=O)N[C@H]1C[C@](C(=O)O)([C@H](O)C2CCCC2)C[C@@H]1C(C)=O: 0.0
CC(=O)N[C@H]1C[C@](C(=O)O)([C@@H](O)C2CCCC2)C[C@H]1C(C)=O: 1.9
CC(=O)N[C@H]1C[C@](C(=O)O)([C@H](O)C2CCCC2)C[C@H]1C(C)=O: 3.9
CC(=O)N[C@H]1C[C@](C(=O)O)([C@@H](O)C2CCCC2)C[C@@H]1C(C)=O: 4.0

C8H10O3 (±0.2 kcal/mol):

C#CC/C=C\OCOC(C)=O: 0.0
C#CC/C=C/OCOC(C)=O: 0.5

C18H26N2O2S (±1 kcal/mol):

COC(=O)c1cccc(N)c1NC[C@H]1CCS[C@H]2CCCC[C@H]12: 0.0
O=C(C[C@]1(CCC[C@H]2CCCNC2)CSCO1)c1cccnc1: 34.6
C=C[C@H]1CCCC[C@H](C(=O)C2(NCc3cnoc3)CCCC2)S1: 74.2

C9H10BrN (±0.2 kcal/mol):

BrC/N=C/Cc1ccccc1: 0.0
BrC/N=C\Cc1ccccc1: 2.8